# Bond lengths and angles, calculated (gas phase, atoms numbered as in the SMILES, hydrogens last)

## C#CC[C@H]1CC[C@@H]1c1ccco1

bond: length (Å)
C1#C2: 1.206
C2-C3: 1.462
C3-C4: 1.523
C4-C5: 1.542
C5-C6: 1.544
C6-C7: 1.550
C7-C8: 1.475
C8:C9: 1.359
C9:C10: 1.433
C10:C11: 1.353
C11:O12: 1.361
C7-C4: 1.550
O12:C8: 1.367

angle: value (degrees)
C1-C2-C3: 178.4
C2-C3-C4: 112.9
C3-C4-C5: 120.4
C3-C4-C7: 118.7
C5-C4-C7: 88.3
C4-C5-C6: 88.1
C5-C6-C7: 88.2
C6-C7-C8: 120.1
C6-C7-C4: 87.6
C8-C7-C4: 118.9
C7-C8-C9: 133.6
C7-C8-O12: 116.7
C9-C8-O12: 109.7
C8-C9-C10: 106.6

## C=C(C)[C@H]1CC[C@H]1Br

bond: length (Å)
C1=C2: 1.333
C2-C3: 1.499
C2-C4: 1.493
C4-C5: 1.542
C5-C6: 1.545
C6-C7: 1.537
C7-Br8: 1.946
C7-C4: 1.552

angle: value (degrees)
C1-C2-C3: 122.7
C1-C2-C4: 122.1
C3-C2-C4: 115.2
C2-C4-C5: 122.7
C2-C4-C7: 120.9
C5-C4-C7: 88.3
C4-C5-C6: 88.1
C5-C6-C7: 88.7
C6-C7-Br8: 111.3
C6-C7-C4: 88.0
Br8-C7-C4: 113.0

## C=C(C)[C@H]1CC[C@@H]1C#N

bond: length (Å)
C1=C2: 1.334
C2-C3: 1.500
C2-C4: 1.494
C4-C5: 1.542
C5-C6: 1.543
C6-C7: 1.548
C7-C8: 1.454
C8#N9: 1.157
C7-C4: 1.560

angle: value (degrees)
C1-C2-C3: 122.6
C1-C2-C4: 122.2
C3-C2-C4: 115.2
C2-C4-C5: 122.2
C2-C4-C7: 117.9
C5-C4-C7: 87.6
C4-C5-C6: 88.5
C5-C6-C7: 88.0
C6-C7-C8: 118.6
C6-C7-C4: 87.7
C8-C7-C4: 118.4
C7-C8-N9: 178.3

## C=C(C)[C@H]1CC[C@H]1C(F)F

bond: length (Å)
C1=C2: 1.335
C2-C3: 1.500
C2-C4: 1.497
C4-C5: 1.542
C5-C6: 1.544
C6-C7: 1.545
C7-C8: 1.500
C8-F9: 1.362
C8-F10: 1.363
C7-C4: 1.564

angle: value (degrees)
C1-C2-C3: 122.1
C1-C2-C4: 122.5
C3-C2-C4: 115.4
C2-C4-C5: 122.2
C2-C4-C7: 120.6
C5-C4-C7: 88.3
C4-C5-C6: 88.4
C5-C6-C7: 88.9
C6-C7-C8: 111.5
C6-C7-C4: 87.5
C8-C7-C4: 113.5
C7-C8-F9: 110.5
C7-C8-F10: 109.9
F9-C8-F10: 106.5

## C=C(C)[C@H]1CC[C@H]1C1CCC1

bond: length (Å)
C1=C2: 1.335
C2-C3: 1.501
C2-C4: 1.495
C4-C5: 1.541
C5-C6: 1.544
C6-C7: 1.548
C7-C8: 1.509
C8-C9: 1.547
C9-C10: 1.544
C10-C11: 1.544
C7-C4: 1.567
C11-C8: 1.547

angle: value (degrees)
C1-C2-C3: 121.8
C1-C2-C4: 123.2
C3-C2-C4: 115.0
C2-C4-C5: 122.3
C2-C4-C7: 119.6
C5-C4-C7: 88.3
C4-C5-C6: 88.3
C5-C6-C7: 88.8
C6-C7-C8: 112.2
C6-C7-C4: 87.3
C8-C7-C4: 114.6
C7-C8-C9: 117.9
C7-C8-C11: 120.0
C9-C8-C11: 87.9

## C=C(C)[C@H]1CC[C@@H]1CC

bond: length (Å)
C1=C2: 1.335
C2-C3: 1.500
C2-C4: 1.494
C4-C5: 1.552
C5-C6: 1.543
C6-C7: 1.546
C7-C8: 1.513
C8-C9: 1.523
C7-C4: 1.543

angle: value (degrees)
C1-C2-C3: 122.1
C1-C2-C4: 122.8
C3-C2-C4: 115.0
C2-C4-C5: 118.8
C2-C4-C7: 121.7
C5-C4-C7: 88.2
C4-C5-C6: 87.8
C5-C6-C7: 88.4
C6-C7-C8: 119.0
C6-C7-C4: 88.0
C8-C7-C4: 119.3
C7-C8-C9: 112.1